## Bond strengths of CCN=CCOC(C)=O, computed (gas phase, 298.15 K, from a machine-learned potential, ±0.5 kcal/mol)

bond: radicals formed | bond dissociation enthalpy (kcal/mol)
C-C: [CH3] + [CH2]N=CCOC(C)=O | 78.4
C-N: [CH2]C + CC(=O)OCC=[N] | 75.9
C-C: [CH]=NCC + [CH2]OC(C)=O | 87.9
C-O: [CH2]C=NCC + CC([O])=O | 76.1
C-O: CCN=CC[O] + C[C]=O | 99.5
C-C: CCN=CCO[C]=O + [CH3] | 94.8
C-H: [CH2]CN=CCOC(C)=O + [H] | 102.3
C-H: C[CH]N=CCOC(C)=O + [H] | 85.2
C-H: CCN=[C]COC(C)=O + [H] | 96.8
C-H: CCN=C[CH]OC(C)=O + [H] | 86.9
C-H: [CH2]C(=O)OCC=NCC + [H] | 98.5